# Geometry and vibrations, calculated (isolated molecules, Å, at the energy minimum)

## COC(=O)[C@H](O)C(=O)CCl, C5H7ClO4

Vibrational wavenumbers, cm⁻¹: 38, 67, 88, 104, 148, 159, 176, 257, 291, 363, 413, 446, 471, 530, 605, 631, 756, 808, 892, 922, 953, 1026, 1147, 1159, 1186, 1221, 1241, 1258, 1289, 1319, 1347, 1430, 1462, 1482, 1499, 1506, 1784, 1795, 3048, 3071, 3111, 3157, 3191, 3192, 3709
Zero-point energy: 327.5 kJ/mol
Entropy at 298.15 K (vibrations below 60 cm^-1 counted as 60): 436.0 J/(mol K)
Rotational constants (GHz): 1.378, 0.904, 0.848

17
COC(=O)[C@H](O)C(=O)CCl C5H7ClO4
C -0.655 1.305 0.784
H 3.389 -0.741 -0.276
C -0.790 -0.212 0.939
H 2.226 -1.070 -1.593
H 2.453 -2.265 -0.299
H -0.557 -0.424 1.986
H -2.490 1.733 -0.256
H -1.974 -1.337 -0.046
O -0.112 -1.879 -0.626
H -1.241 3.022 -0.334
C 2.446 -1.205 -0.537
O -2.081 -0.631 0.608
C -1.431 1.955 -0.340
O 0.015 1.954 1.546
C 0.220 -0.967 0.088
O 1.457 -0.528 0.255
Cl -0.873 1.290 -1.898

## CCN1CCN(S(C)(=O)=O)CC1, C7H16N2O2S

Vibrational wavenumbers, cm⁻¹: 50, 69, 88, 140, 165, 208, 216, 251, 270, 282, 298, 338, 356, 423, 448, 476, 495, 511, 526, 588, 717, 790, 796, 819, 874, 949, 965, 974, 983, 991, 1056, 1085, 1098, 1108, 1127, 1164, 1187, 1194, 1206, 1234, 1252, 1299, 1313, 1346, 1354, 1360, 1368, 1389, 1401, 1407, 1416, 1423, 1439, 1463, 1470, 1488, 1495, 1498, 1502, 1505, 1510, 1522, 2934, 2940, 2946, 2990, 2991, 3048, 3061, 3067, 3084, 3106, 3126, 3131, 3136, 3137, 3167, 3168
Zero-point energy: 638.6 kJ/mol
Entropy at 298.15 K (vibrations below 60 cm^-1 counted as 60): 462.2 J/(mol K)
Rotational constants (GHz): 2.166, 0.419, 0.392

28
CCN1CCN(S(C)(=O)=O)CC1 C7H16N2O2S
H -0.285 -3.391 -0.031
N 0.117 -1.389 0.241
N -0.083 1.257 -0.737
H -1.440 -1.799 -1.072
C -0.619 -1.089 -0.979
H -0.995 3.334 1.121
H -1.687 0.561 -1.861
C -1.470 3.422 0.148
C 0.577 -2.773 0.224
H 1.919 -0.536 -0.478
S -0.362 2.827 -1.095
H 1.335 -4.300 1.530
H 1.325 -2.925 -0.571
H 0.022 -1.184 -1.869
O 0.874 3.520 -0.925
O -1.063 2.854 -2.337
C 0.710 0.970 0.457
C 1.137 -3.229 1.559
H -2.394 2.851 0.105
H 1.537 1.673 0.496
H -1.667 4.467 -0.080
C -1.185 0.316 -0.928
H -1.901 0.381 -0.099
H 1.776 -0.674 1.286
H 0.422 -3.030 2.355
C 1.225 -0.453 0.374
H 2.074 -2.732 1.805
H 0.100 1.073 1.363

## COC[C@](N)(/N=C\C1CCCC1)c1ccc(NN)s1, C13H22N4OS

Vibrational wavenumbers, cm⁻¹: 25, 30, 37, 51, 58, 69, 81, 92, 111, 128, 157, 182, 202, 220, 238, 251, 275, 299, 313, 327, 350, 360, 394, 428, 456, 488, 515, 553, 566, 578, 600, 612, 664, 694, 712, 734, 779, 782, 794, 857, 883, 888, 893, 915, 931, 936, 939, 961, 987, 1002, 1015, 1027, 1040, 1047, 1089, 1101, 1106, 1150, 1169, 1182, 1191, 1202, 1215, 1220, 1234, 1237, 1245, 1274, 1278, 1281, 1299, 1313, 1320, 1328, 1339, 1346, 1350, 1362, 1374, 1402, 1423, 1480, 1483, 1491, 1494, 1499, 1500, 1507, 1520, 1521, 1550, 1602, 1644, 1688, 1705, 2986, 2998, 3019, 3033, 3041, 3044, 3051, 3054, 3057, 3091, 3096, 3102, 3114, 3136, 3140, 3206, 3224, 3448, 3471, 3558, 3562, 3575
Zero-point energy: 922.6 kJ/mol
Entropy at 298.15 K (vibrations below 60 cm^-1 counted as 60): 621.0 J/(mol K)
Rotational constants (GHz): 0.393, 0.287, 0.192

41
COC[C@](N)(/N=C\C1CCCC1)c1ccc(NN)s1 C13H22N4OS
H -0.911 3.673 3.168
N 0.600 -1.728 0.967
C 3.074 -1.035 -1.645
C -1.310 2.458 0.648
H 3.163 2.283 -2.012
H 2.587 -1.552 0.982
C -0.703 -1.444 0.349
C 1.675 -1.304 0.432
C -0.964 0.035 0.203
H -1.825 4.388 0.675
O -3.000 -1.927 0.784
H -2.403 3.107 2.799
H 4.408 0.062 -3.003
H 1.480 1.612 -0.464
H -1.841 2.841 -1.408
H -1.773 -2.192 -1.190
N -1.307 3.727 1.232
S -0.848 1.078 1.583
H -1.639 -1.551 2.297
H -1.462 0.266 -1.866
H -1.447 -3.112 1.472
C -1.541 2.125 -0.657
N -0.790 -2.075 -0.967
H 3.914 -1.298 -0.994
C -1.710 -2.057 1.327
H 1.017 -0.480 -1.419
H -4.944 -2.329 1.154
C 3.401 1.340 -1.523
N -1.721 3.829 2.584
C 1.912 -0.496 -0.805
H 2.685 0.296 -3.284
C -1.337 0.736 -0.902
H -3.811 -3.524 1.826
H 2.801 -1.920 -2.218
C 3.443 0.166 -2.509
C -3.982 -2.459 1.641
H -0.399 -3.007 -0.885
H 4.377 1.458 -1.053
H 2.775 0.993 0.541
C 2.345 0.951 -0.462
H -3.991 -1.934 2.601

## O=S(=O)(NC1CCCCC1)[C@H]1CCN[C@H]2CCCCC[C@@H]12, C16H30N2O2S

Vibrational wavenumbers, cm⁻¹: 26, 34, 47, 86, 90, 103, 134, 146, 158, 170, 200, 239, 243, 257, 274, 284, 291, 299, 314, 326, 365, 379, 409, 410, 443, 459, 480, 499, 502, 540, 562, 582, 619, 625, 651, 743, 762, 769, 801, 806, 825, 851, 858, 862, 886, 901, 908, 914, 929, 944, 956, 970, 978, 989, 996, 1009, 1037, 1061, 1068, 1091, 1094, 1104, 1115, 1121, 1126, 1134, 1136, 1153, 1166, 1174, 1179, 1189, 1220, 1222, 1234, 1247, 1261, 1265, 1272, 1293, 1300, 1304, 1304, 1320, 1327, 1333, 1335, 1353, 1357, 1365, 1366, 1369, 1372, 1377, 1380, 1383, 1386, 1390, 1394, 1398, 1402, 1407, 1425, 1466, 1486, 1487, 1489, 1491, 1493, 1496, 1499, 1500, 1501, 1503, 1509, 1517, 1521, 2996, 3014, 3015, 3018, 3019, 3022, 3025, 3026, 3026, 3027, 3030, 3038, 3038, 3046, 3047, 3060, 3068, 3068, 3073, 3080, 3086, 3087, 3093, 3094, 3095, 3104, 3109, 3109, 3507, 3561
Zero-point energy: 1212.7 kJ/mol
Entropy at 298.15 K (vibrations below 60 cm^-1 counted as 60): 601.2 J/(mol K)
Rotational constants (GHz): 0.396, 0.231, 0.166

51
O=S(=O)(NC1CCCCC1)[C@H]1CCN[C@H]2CCCCC[C@@H]12 C16H30N2O2S
H 2.689 -0.788 -3.008
H 0.643 -2.830 -0.255
H -3.749 -1.417 3.624
C -3.379 -1.933 1.558
H -0.308 -0.292 -2.959
N 3.373 1.205 -1.769
H 1.520 1.888 -2.341
H -1.538 2.352 1.619
H -3.178 0.765 2.964
C 1.457 1.692 0.306
H -4.743 -0.309 1.265
H 0.437 -1.253 -4.211
C -2.844 0.217 0.365
H 1.512 -2.697 -2.495
H -3.278 1.214 0.261
C 1.502 -0.860 -0.229
O 0.665 2.939 2.429
H 3.332 0.916 1.033
C 1.180 0.566 -0.701
C 0.564 -0.912 -3.182
H -2.538 -2.391 1.029
H 1.486 -0.907 0.859
N -1.026 1.529 1.329
O 0.884 0.467 2.566
C 2.943 1.843 0.606
H 3.843 0.331 -1.566
H -0.505 -1.542 -0.541
H -0.233 -2.810 -2.556
S 0.529 1.645 1.831
H 1.098 2.627 -0.138
H -2.144 -2.050 3.329
H 3.104 2.642 1.331
C 1.851 -0.091 -3.109
C 0.590 -2.147 -2.281
H -4.121 -2.719 1.697
H 0.113 0.614 -0.935
H 2.517 -1.138 -0.529
H -1.626 0.222 3.592
C -3.943 -0.801 0.707
H 4.725 2.222 -0.567
H -2.380 -0.022 -0.594
C 1.953 0.945 -1.987
H -4.393 -1.185 -0.208
C -2.916 -1.397 2.921
C -1.759 0.266 1.446
H -1.027 -0.523 1.271
H 2.021 0.435 -4.049
C 3.646 2.166 -0.710
C 0.507 -1.882 -0.780
H 3.315 3.148 -1.057
C -2.372 0.038 2.821

## O=S(=O)(NC1CCCCC1)[C@H]1CCN[C@@H]2CCCCC[C@H]21, C16H30N2O2S

Vibrational wavenumbers, cm⁻¹: 15, 25, 35, 80, 84, 102, 128, 142, 163, 202, 226, 234, 250, 269, 279, 285, 321, 326, 346, 352, 366, 380, 410, 428, 437, 451, 472, 485, 494, 536, 545, 568, 590, 598, 675, 720, 790, 798, 803, 816, 834, 848, 857, 862, 884, 893, 902, 908, 933, 935, 942, 972, 1001, 1009, 1015, 1020, 1052, 1055, 1070, 1071, 1092, 1095, 1109, 1121, 1127, 1128, 1140, 1155, 1161, 1173, 1176, 1196, 1210, 1221, 1237, 1241, 1258, 1265, 1275, 1292, 1296, 1299, 1309, 1315, 1328, 1337, 1339, 1359, 1367, 1368, 1372, 1378, 1379, 1382, 1385, 1387, 1390, 1394, 1398, 1400, 1408, 1410, 1438, 1459, 1476, 1484, 1486, 1490, 1492, 1492, 1494, 1495, 1498, 1505, 1510, 1512, 1516, 2977, 3001, 3006, 3009, 3013, 3013, 3016, 3018, 3024, 3025, 3028, 3029, 3031, 3033, 3047, 3051, 3058, 3061, 3067, 3076, 3078, 3079, 3082, 3085, 3086, 3092, 3103, 3122, 3514, 3569
Zero-point energy: 1212.4 kJ/mol
Entropy at 298.15 K (vibrations below 60 cm^-1 counted as 60): 599.1 J/(mol K)
Rotational constants (GHz): 0.511, 0.171, 0.141

51
O=S(=O)(NC1CCCCC1)[C@H]1CCN[C@@H]2CCCCC[C@H]21 C16H30N2O2S
H 2.071 -3.212 2.553
C -3.264 3.305 -2.287
H -3.976 2.485 -2.417
C 0.917 -1.460 0.608
C 1.188 -0.572 2.975
H -3.377 3.959 -3.152
N 1.967 -3.356 -0.463
H 0.491 -2.251 1.235
H -1.263 3.398 0.389
H -1.861 1.909 1.108
C 3.333 -2.133 1.161
H -2.927 4.923 -0.914
H -1.628 2.166 -3.150
C 1.104 -3.269 -1.639
C 1.055 -0.218 1.493
C 2.245 -2.026 0.091
C -3.589 4.056 -1.001
H 2.408 -1.522 4.446
H 0.167 0.403 1.376
C -0.115 -1.352 -0.531
C -1.650 1.841 -1.031
H 1.069 0.338 3.568
H 2.846 -3.779 -0.734
H 0.458 1.993 -1.001
H 0.972 -4.270 -2.049
H -1.084 -1.074 -0.106
H 1.897 0.398 1.163
C -0.248 -2.707 -1.234
C 2.884 -2.483 2.579
O 1.529 0.105 -2.059
H 3.714 -2.971 3.094
H -3.604 3.702 1.135
H -0.905 -2.622 -2.097
H 3.306 -0.526 3.323
H 1.540 -2.638 -2.425
C -1.849 2.736 -2.249
H -4.115 2.332 0.167
O -0.811 -0.297 -2.791
H -4.610 4.438 -1.031
H -0.706 -3.391 -0.517
H 2.617 -1.355 -0.691
C -3.397 3.156 0.214
H -2.313 0.977 -1.123
N -0.286 1.311 -0.944
H 3.882 -1.189 1.198
H 4.051 -2.878 0.808
S 0.138 -0.047 -1.747
C 2.489 -1.250 3.391
C -1.983 2.583 0.258
H -1.128 3.559 -2.191
H 0.348 -1.222 3.239

## O=S(=O)(NC1CCCCC1)[C@H]1CCN[C@@H]2CCCCC[C@@H]21, C16H30N2O2S

Vibrational wavenumbers, cm⁻¹: 21, 28, 33, 44, 91, 95, 142, 153, 168, 195, 222, 230, 239, 247, 268, 286, 304, 328, 338, 352, 356, 389, 412, 426, 439, 448, 474, 486, 499, 527, 563, 589, 594, 676, 690, 726, 744, 799, 814, 816, 828, 836, 857, 870, 883, 892, 902, 908, 925, 934, 941, 968, 972, 1009, 1014, 1025, 1052, 1058, 1070, 1071, 1093, 1096, 1105, 1115, 1122, 1128, 1148, 1167, 1171, 1175, 1177, 1185, 1221, 1224, 1241, 1258, 1264, 1273, 1290, 1292, 1296, 1312, 1314, 1323, 1330, 1337, 1349, 1355, 1368, 1372, 1376, 1379, 1380, 1386, 1387, 1390, 1395, 1398, 1401, 1404, 1415, 1426, 1445, 1457, 1476, 1480, 1485, 1487, 1492, 1493, 1494, 1497, 1498, 1499, 1506, 1512, 1518, 2951, 3005, 3008, 3012, 3013, 3014, 3018, 3018, 3023, 3026, 3027, 3031, 3032, 3043, 3045, 3052, 3054, 3064, 3070, 3072, 3079, 3079, 3081, 3082, 3085, 3090, 3099, 3103, 3504, 3562
Zero-point energy: 1212.9 kJ/mol
Entropy at 298.15 K (vibrations below 60 cm^-1 counted as 60): 601.2 J/(mol K)
Rotational constants (GHz): 0.645, 0.140, 0.135

51
O=S(=O)(NC1CCCCC1)[C@H]1CCN[C@@H]2CCCCC[C@@H]21 C16H30N2O2S
H 1.418 3.082 -5.080
H 0.332 0.934 2.762
C -3.477 -0.701 3.481
C 1.613 0.975 -5.529
H 1.794 -1.660 0.363
H 0.170 -0.475 -4.871
C 1.818 -0.494 -3.494
C 0.080 -0.349 0.489
H -1.809 -1.843 0.650
H 1.532 -1.442 -3.038
H 2.699 1.041 -5.646
H -2.980 0.333 5.296
H 2.873 0.713 -1.169
H 0.305 -2.421 0.910
H 0.253 0.595 -2.518
C 0.920 -1.523 0.999
C -1.396 0.722 3.932
C 1.340 0.656 -2.616
H 1.797 -2.303 2.791
H 1.632 -1.189 -5.527
H -1.985 -1.071 4.966
O 0.154 2.094 -0.373
C 1.259 -0.372 -4.908
C -2.876 -1.666 2.464
N 1.891 0.495 -1.266
H 2.913 -0.472 -3.531
H -2.169 -2.321 2.975
C -2.461 -0.205 4.499
H 0.041 2.110 -4.600
C -0.449 0.165 2.872
H 0.451 -1.028 4.248
H -4.281 -1.210 4.016
C 1.342 -1.372 2.455
H 2.089 -0.575 2.535
H -1.430 0.997 1.191
H -3.669 -2.300 2.063
H -2.956 -0.535 0.651
C -2.191 -1.022 1.262
O 2.072 1.351 1.019
C 1.134 2.123 -4.647
H 1.181 1.056 -6.527
H -0.777 1.083 4.759
H -0.367 -0.613 -0.474
C 1.694 2.004 -3.233
H -3.936 0.150 2.968
S 1.072 1.071 0.032
H -1.876 1.608 3.507
C -1.052 0.013 1.472
H 2.786 2.091 -3.266
N 0.164 -1.100 3.279
H 1.318 2.801 -2.592